Acidities of CCc1cccc2cc(Cl)[nH]c12, calculated (gas phase, 298.15 K, ±0.02 eV):

{"ion_formed": "CCc1cccc2cc(Cl)[n-]c12", "atom": "N", "deprotonation_enthalpy_ev": 14.673}